## Calculated reaction enthalpies from bond strengths (isolated molecules, 298.15 K, bond dissociation enthalpies in kcal/mol, from a machine-learned potential, ±0.5 kcal/mol)

N#COCC(N)c1nc(Cl)nc2cnccc12 + Cl -> N#COCCl + NCc1nc(Cl)nc2cnccc12
Broken: C-C in N#COCC(N)c1nc(Cl)nc2cnccc12 63.8, Cl-H in Cl 103.0
Formed: C-Cl in N#COCCl 82.9, C-H in NCc1nc(Cl)nc2cnccc12 71.6
ΔH = 166.8 - 154.5 = 12.3 kcal/mol

N#COc1ccncc1 + S -> Sc1ccncc1 + N#CO
Broken: C-O in N#COc1ccncc1 78.1, S-H in S 90.9
Formed: C-S in Sc1ccncc1 87.6, O-H in N#CO 85.9
ΔH = 169.0 - 173.5 = -4.5 kcal/mol

N#COc1cn[nH]c1 + C -> Cc1cn[nH]c1 + N#CO
Broken: C-O in N#COc1cn[nH]c1 80.3, C-H in C 104.7
Formed: C-C in Cc1cn[nH]c1 110.3, O-H in N#CO 85.9
ΔH = 185.0 - 196.2 = -11.2 kcal/mol